Computed enthalpies of homolysis (isolated molecules, 298.15 K, some bonds left out, from a machine-learned potential, ±2 kJ/mol)

C=CCc1onnc1F:

| bond | radicals formed | enthalpy of homolysis (kJ/mol) |
| --- | --- | --- |
| C-C | [CH]=C + [CH2]c1onnc1F | 363.6 |
| C-F | C=CCc1[c]nno1 + [F] | 538.3 |
| C-H | [CH]=CCc1onnc1F + [H] | 466.7 |
| C-H | C=[C]Cc1onnc1F + [H] | 456.9 |
| C-H | C=C[CH]c1onnc1F + [H] | 321.6 |

C=CCc1sncc1C:

| bond | radicals formed | enthalpy of homolysis (kJ/mol) |
| --- | --- | --- |
| C-C | [CH]=C + [CH2]c1sncc1C | 363.3 |
| C-C | [CH2]C=C + Cc1[c]snc1 | 389.8 |
| C-C | C=CCc1[c]cns1 + [CH3] | 448.7 |
| C-H | [CH]=CCc1sncc1C + [H] | 466.9 |
| C-H | C=[C]Cc1sncc1C + [H] | 453.4 |
| C-H | C=C[CH]c1sncc1C + [H] | 328.7 |
| C-H | C=CCc1sn[c]c1C + [H] | 461.8 |
| C-H | [CH2]c1cnsc1CC=C + [H] | 378.9 |